**Reaction thermochemistry (calculated, gas phase, 298.15 K, machine-learned potential, ±0.8 kcal/mol)**

reaction: type, heat of reaction (kcal/mol)
FC(F)(F)C1c2nsnc2CCC1Cl + Cl (hydrogen chloride) ⇌ FC(F)(F)C1CCCc2nsnc21 + ClCl (chlorine): reverse of the chlorination of a saturated carbon, 29.2
FC(F)(F)C1(Cl)CCCc2nsnc21 + Cl (hydrogen chloride) ⇌ FC(F)(F)C1CCCc2nsnc21 + ClCl (chlorine): reverse of the chlorination of a saturated carbon, 25.9
CC1CCCc2nsnc21 + FC(F)F (fluoroform) ⇌ FC(F)(F)C1CCCc2nsnc21 + C (methane): reverse of the exchange of groups with methane, -5.4
CC#CC(N)(O)CC(Br)CBr ⇌ C=CCC(N)(O)C#CC + BrBr (bromine): reverse of the addition of bromine to the C=C bond, 27.6
CC#CC(N)(O)CC(C)Cl ⇌ C=CCC(N)(O)C#CC + Cl (hydrogen chloride): reverse of the addition of hydrogen chloride to the C=C bond, 16.9
C=CCC(N)O + CC#CC ⇌ C=CCC(N)(O)C#CC + C (methane): reverse of the exchange of groups with methane, -2.6
CC#CC(N)(O)CCCO ⇌ C=CCC(N)(O)C#CC + O (water): reverse of the addition of water to the C=C bond, 9.3
O=C(O)c1ccc2c([N+](=O)[O-])c[nH]c2c1[N+](=O)[O-] + O (water) ⇌ O=C(O)c1ccc2c([N+](=O)[O-])c[nH]c2c1 + O[N+](=O)[O-] (nitric acid): reverse of the nitration of the aromatic ring with nitric acid, 23.1
CNC(=O)c1ccc2c([N+](=O)[O-])c[nH]c2c1 + O (water) ⇌ O=C(O)c1ccc2c([N+](=O)[O-])c[nH]c2c1 + CN (methylamine): reverse of the condensation of the acid with methylamine, 6.0
COC(=O)c1ccc2c([N+](=O)[O-])c[nH]c2c1 + O (water) ⇌ O=C(O)c1ccc2c([N+](=O)[O-])c[nH]c2c1 + CO (methanol): reverse of the esterification with methanol, 5.0
O=C(O)c1ccc2c([N+](=O)[O-])c(Cl)[nH]c2c1 + Cl (hydrogen chloride) ⇌ O=C(O)c1ccc2c([N+](=O)[O-])c[nH]c2c1 + ClCl (chlorine): reverse of the chlorination of the aromatic ring, 23.9
O=[N+]([O-])c1conc1-c1cccs1 + O (water) ⇌ c1csc(-c2ccon2)c1 + O[N+](=O)[O-] (nitric acid): reverse of the nitration of the aromatic ring with nitric acid, 21.3
Clc1conc1-c1cccs1 + Cl (hydrogen chloride) ⇌ c1csc(-c2ccon2)c1 + ClCl (chlorine): reverse of the chlorination of the aromatic ring, 24.0
Clc1ccsc1-c1ccon1 + Cl (hydrogen chloride) ⇌ c1csc(-c2ccon2)c1 + ClCl (chlorine): reverse of the chlorination of the aromatic ring, 27.3
O=[N+]([O-])c1ccc(-c2ccon2)s1 + O (water) ⇌ c1csc(-c2ccon2)c1 + O[N+](=O)[O-] (nitric acid): reverse of the nitration of the aromatic ring with nitric acid, 25.8
O=[N+]([O-])c1cnc(B(O)O)nn1 + O (water) ⇌ OB(O)c1nccnn1 + O[N+](=O)[O-] (nitric acid): reverse of the nitration of the aromatic ring with nitric acid, 29.4
OB(O)c1ncc(Cl)nn1 + Cl (hydrogen chloride) ⇌ OB(O)c1nccnn1 + ClCl (chlorine): reverse of the chlorination of the aromatic ring, 29.0
O=[N+]([O-])c1cnnc(B(O)O)n1 + O (water) ⇌ OB(O)c1nccnn1 + O[N+](=O)[O-] (nitric acid): reverse of the nitration of the aromatic ring with nitric acid, 30.8
OB(O)c1nncc(Cl)n1 + Cl (hydrogen chloride) ⇌ OB(O)c1nccnn1 + ClCl (chlorine): reverse of the chlorination of the aromatic ring, 38.6
CCOc1cccc(S(=O)(=O)CCl)c1 + Cl (hydrogen chloride) ⇌ CCOc1cccc(S(C)(=O)=O)c1 + ClCl (chlorine): reverse of the chlorination of a saturated carbon, 23.4
CS(=O)(=O)c1cccc(OCCCl)c1 + Cl (hydrogen chloride) ⇌ CCOc1cccc(S(C)(=O)=O)c1 + ClCl (chlorine): reverse of the chlorination of a saturated carbon, 26.3
CCOc1cc(S(C)(=O)=O)ccc1Cl + Cl (hydrogen chloride) ⇌ CCOc1cccc(S(C)(=O)=O)c1 + ClCl (chlorine): reverse of the chlorination of the aromatic ring, 27.4
CCOc1ccc([N+](=O)[O-])c(S(C)(=O)=O)c1 + O (water) ⇌ CCOc1cccc(S(C)(=O)=O)c1 + O[N+](=O)[O-] (nitric acid): reverse of the nitration of the aromatic ring with nitric acid, 23.5
Cc1ccc(C(C=NO)CP(C)C)cc1 + O (water) ⇌ Cc1ccc(C(C=O)CP(C)C)cc1 + NO (hydroxylamine): reverse of the oxime formation, 11.7
Cc1ccc(C(C=O)CP(C)C)cc1[N+](=O)[O-] + O (water) ⇌ Cc1ccc(C(C=O)CP(C)C)cc1 + O[N+](=O)[O-] (nitric acid): reverse of the nitration of the aromatic ring with nitric acid, 28.0
Cc1ccc(C(CP(C)C)C(O)O)cc1 ⇌ Cc1ccc(C(C=O)CP(C)C)cc1 + O (water): reverse of the hydration of the carbonyl group, 7.0
Cc1ccc(C(CP(C)C)C(=O)O)cc1 + O (water) ⇌ Cc1ccc(C(C=O)CP(C)C)cc1 + OO (hydrogen peroxide): reverse of the oxidation of the C(=O)-H group with hydrogen peroxide, 86.8
NCc1cnc(Cl)c(Cl)n1 + Cl (hydrogen chloride) ⇌ NCc1cnc(Cl)cn1 + ClCl (chlorine): reverse of the chlorination of the aromatic ring, 28.3
NC(Cl)c1cnc(Cl)cn1 + Cl (hydrogen chloride) ⇌ NCc1cnc(Cl)cn1 + ClCl (chlorine): reverse of the chlorination of a saturated carbon, 34.5
NCc1cnc(Cl)c([N+](=O)[O-])n1 + O (water) ⇌ NCc1cnc(Cl)cn1 + O[N+](=O)[O-] (nitric acid): reverse of the nitration of the aromatic ring with nitric acid, 22.7
CSCC(C)(C)Cl + Cl (hydrogen chloride) ⇌ CSCC(C)C + ClCl (chlorine): reverse of the chlorination of a saturated carbon, 33.0
CC(C)C (isobutane) + CSC (dimethyl sulfide) ⇌ CSCC(C)C + C (methane): reverse of the exchange of groups with methane, -3.2
CC(C)CS(C)=O + O (water) ⇌ CSCC(C)C + OO (hydrogen peroxide): reverse of the oxidation of the sulfur atom with hydrogen peroxide, 52.8
CSC(Cl)C(C)C + Cl (hydrogen chloride) ⇌ CSCC(C)C + ClCl (chlorine): reverse of the chlorination of a saturated carbon, 30.3
CN(C)c1cccc(S(=O)(=O)NCF)c1Cl + Cl (hydrogen chloride) ⇌ CN(C)c1cccc(S(=O)(=O)NCF)c1 + ClCl (chlorine): reverse of the chlorination of the aromatic ring, 23.8
CN(C)c1cccc(S(=O)(=O)NC(F)Cl)c1 + Cl (hydrogen chloride) ⇌ CN(C)c1cccc(S(=O)(=O)NCF)c1 + ClCl (chlorine): reverse of the chlorination of a saturated carbon, 27.9
CN(CCl)c1cccc(S(=O)(=O)NCF)c1 + Cl (hydrogen chloride) ⇌ CN(C)c1cccc(S(=O)(=O)NCF)c1 + ClCl (chlorine): reverse of the chlorination of a saturated carbon, 32.7
CN(C)c1cc(S(=O)(=O)NCF)ccc1[N+](=O)[O-] + O (water) ⇌ CN(C)c1cccc(S(=O)(=O)NCF)c1 + O[N+](=O)[O-] (nitric acid): reverse of the nitration of the aromatic ring with nitric acid, 22.2
CN(C)C1CC(Cl)C(=O)N1 + Cl (hydrogen chloride) ⇌ CN(C)C1CCC(=O)N1 + ClCl (chlorine): reverse of the chlorination of a saturated carbon, 26.2
CN(CCl)C1CCC(=O)N1 + Cl (hydrogen chloride) ⇌ CN(C)C1CCC(=O)N1 + ClCl (chlorine): reverse of the chlorination of a saturated carbon, 33.2